## Reaction energies (calculated, gas phase, 298.15 K, ±0.03 eV)

reaction: type | reaction enthalpy (eV) | ΔG (eV)
CC#CC(=O)CCC=O + hydroxylamine (NO) ⇌ CC#CC(CCC=O)=NO + water (O): oxime formation | -0.491 | -0.423
CC(=O)C(=O)CCC(=O)C#N + methylamine (CN) ⇌ CN=C(C)C(=O)CCC(=O)C#N + water (O): imine formation with methylamine | -0.227 | -0.176
CC(=O)C(=O)CCC(=O)C(F)F + water (O) ⇌ CC(O)(O)C(=O)CCC(=O)C(F)F: hydration of the carbonyl group | -0.362 | 0.181